# Proton affinities (computed, isolated molecules, 298.15 K, machine-learned potential, ±0.02 eV)

## CC(C)c1cocc1S

ion formed          atom  proton affinity (eV)
CC(C)c1cocc1[SH2+]  S     8.107

## CC(C)C1CCCNC1

ion formed          atom  proton affinity (eV)
CC(C)C1CCC[NH2+]C1  N     9.965